Computed forces (eV/Å, ±0.009) and positions (Å), distorted molecules. Atoms in the order of the SMILES, hydrogens last

# C#CC[C@H]1NC(=O)[C@H]1P(C)C

Energy above the relaxed shape: 8.69 eV

atom Fx Fy Fz x y z
C1 -11.54 11.42 -9.61 -2.61 3.47 -0.80
C2 10.50 -13.44 10.17 -1.91 2.93 -0.14
C3 0.74 0.97 -4.31 -1.22 1.59 0.43
C4 -3.28 4.58 0.60 -0.89 0.35 -0.73
N5 6.77 -0.56 -3.36 -0.39 0.99 -1.89
C6 -2.05 -2.77 -1.86 0.90 0.12 -1.81
O7 -2.45 2.23 1.84 1.87 -0.23 -2.51
C8 5.36 9.37 1.52 0.14 -0.70 -0.67
P9 -4.88 2.49 -1.47 1.49 -0.63 1.10
C10 2.36 0.09 5.77 0.04 -1.46 1.86
C11 9.24 7.05 2.83 2.37 -1.92 0.44
H12 1.25 -1.97 0.25 -3.26 4.33 -1.15
H13 -1.83 -0.16 2.48 -1.59 0.95 1.13
H14 1.93 0.27 1.00 -0.26 1.92 0.65
H15 -1.16 -0.98 0.47 -1.86 0.05 -1.04
H16 -0.78 -1.28 2.15 -0.41 1.82 -2.57
H17 -1.72 -6.96 -0.39 -0.17 -1.59 -0.63
H18 1.79 -0.86 -1.42 -0.85 -0.93 2.39
H19 -2.32 0.57 -2.66 0.87 -1.79 3.11
H20 -0.67 -0.50 -0.39 -0.08 -2.47 1.53
H21 -5.02 -9.15 -3.30 1.98 -2.69 0.19
H22 -0.92 -0.59 0.42 3.00 -1.46 -0.37
H23 -1.33 0.19 -0.75 3.23 -2.19 1.18

# C=C[C@H](O/C=C/C(C)=O)c1ccc(Cl)cc1

Energy above the relaxed shape: 2.59 eV

atom Fx Fy Fz x y z
C1 -4.23 -2.67 2.30 2.56 2.23 -1.53
C2 -1.08 -3.49 -0.05 1.79 2.47 -0.46
C3 5.46 -0.81 0.43 0.69 1.43 0.03
O4 -1.74 0.35 -1.10 1.09 1.08 1.46
C5 2.08 0.36 -1.15 0.06 0.58 2.22
C6 -1.27 0.55 -3.54 -1.13 0.19 1.84
C7 -1.44 -1.26 3.52 -2.00 -0.39 2.81
C8 1.38 5.13 -0.17 -3.37 -0.97 2.34
O9 -0.73 -0.08 -2.67 -1.71 -0.40 4.04
C10 3.62 -3.49 2.72 0.63 0.22 -0.83
C11 -2.43 6.36 0.62 -0.23 0.00 -1.85
C12 -0.15 -3.84 -1.31 -0.25 -1.02 -2.68
C13 1.84 3.21 2.62 0.53 -2.16 -2.44
Cl14 -0.25 -2.65 -1.90 0.46 -3.46 -3.40
C15 -2.02 2.79 1.10 1.52 -2.07 -1.40
C16 -2.56 -0.47 -4.38 1.53 -0.90 -0.53
H17 4.46 4.35 -1.67 3.18 2.92 -1.74
H18 -0.26 -0.70 -0.30 2.46 1.40 -2.19
H19 0.14 1.11 0.44 1.97 3.24 0.24
H20 -4.14 2.18 0.47 -0.17 1.90 -0.01
H21 0.69 0.17 1.00 0.32 0.37 3.22
H22 0.46 -0.27 1.73 -1.49 0.29 0.76
H23 0.37 -1.44 1.22 -3.85 -0.06 1.80
H24 0.42 -2.33 -1.83 -3.28 -1.64 1.58
H25 -1.01 -0.59 1.11 -3.90 -1.27 3.19
H26 0.77 -2.02 -0.25 -0.90 0.95 -2.00
H27 -0.40 0.13 -0.64 -0.99 -1.10 -3.44
H28 0.54 -0.97 -0.21 2.16 -2.85 -1.11
H29 1.44 0.40 1.91 2.27 -0.90 0.18

# O=C(O)CC(=O)C[C@H](O)CO

Energy above the relaxed shape: 0.51 eV

atom Fx Fy Fz x y z
O1 -0.36 0.20 0.43 -0.94 0.96 -1.59
C2 -0.19 0.13 -1.41 -0.06 0.50 -2.28
O3 1.91 -1.12 1.77 -0.14 0.58 -3.66
C4 1.16 -0.40 -3.25 1.17 -0.17 -1.77
C5 1.27 0.81 1.27 1.30 -0.13 -0.31
O6 -0.58 -0.47 -0.26 2.14 0.59 0.20
C7 -1.49 -1.15 0.71 0.41 -1.00 0.48
C8 0.86 -1.12 0.14 0.05 -0.46 1.89
O9 2.05 -0.28 0.47 -0.76 -1.41 2.56
C10 0.24 1.55 -1.14 -0.67 0.84 1.84
O11 -0.43 -0.85 5.17 -1.93 0.73 1.18
H12 -1.53 0.87 -0.40 -0.93 1.04 -3.83
H13 -1.01 -0.50 0.82 2.05 0.33 -2.29
H14 -0.10 0.82 0.62 1.17 -1.21 -2.20
H15 -0.15 0.84 -0.10 0.86 -2.02 0.60
H16 0.76 0.13 0.25 -0.56 -1.17 -0.06
H17 -0.76 0.02 -0.37 1.00 -0.36 2.48
H18 -1.78 0.30 -0.62 -1.63 -1.26 2.26
H19 -0.38 -0.50 0.19 -0.04 1.61 1.34
H20 -0.24 0.03 0.65 -0.85 1.20 2.83
H21 0.76 0.69 -4.94 -1.80 0.85 0.31